Dissociation curves (computed, isolated molecules, molecules kept rigid in the shapes that they have in contact, zero with the same shapes far apart, machine-learned potential, ±0.4 kJ/mol):

**N#C/C=C/C[SiH3] and methylamine (CN), Si···N**

distance (Å)	interaction energy (kJ/mol)
2.95	-16
3.15	-21
3.35	-22
3.55	-21
3.75	-19
4.05	-17
4.35	-14
4.85	-9
5.35	-6
6.35	-2
7.35	0
9.35	1

**CC[Si](C)(C)C and ethylene oxide (C1CO1), Si···O**

distance (Å)	interaction energy (kJ/mol)
3.49	-6
3.69	-11
3.89	-13
4.09	-12
4.29	-10
4.59	-8
4.89	-6
5.39	-3
5.89	-2
6.89	-1
7.89	0
9.89	0

**O=CCO[SiH3] and 2-pyridone (O=c1cccc[nH]1), C···O**

distance (Å)	interaction energy (kJ/mol)
2.31	-25
2.51	-38
2.71	-42
2.91	-40
3.11	-36
3.41	-28
3.71	-22
4.21	-14
4.71	-9
5.71	-5
6.71	-3
8.71	-1

**CC(=O)S and dimethyl sulfide (CSC), C···S**

distance (Å)	interaction energy (kJ/mol)
2.96	-11
3.16	-20
3.36	-22
3.56	-20
3.76	-18
4.06	-14
4.36	-10
4.86	-6
5.36	-4
6.36	-2
7.36	-1
9.36	0

**N=C(CN)CO and methane (C), C···C**

distance (Å)	interaction energy (kJ/mol)
3.21	-3
3.41	-7
3.61	-8
3.81	-7
4.01	-6
4.31	-5
4.61	-3
5.11	-2
5.61	-1
6.61	0
7.61	0
9.61	0

**CN(C)[C@@H]1CN1 and pyrrole (c1cc[nH]c1), N···H**

distance (Å)	interaction energy (kJ/mol)
1.61	-20
1.81	-38
2.01	-42
2.21	-39
2.41	-35
2.71	-28
3.01	-21
3.51	-14
4.01	-9
5.01	-4
6.01	-2
8.01	-1